Calculated geometry and vibrations of CC[C@H]1[C@H]2[C@H](c3ccco3)[C@@H]12, C10H12O (isolated molecules, Å, at the energy minimum)

Vibrational wavenumbers, cm⁻¹: 53, 57, 100, 116, 207, 228, 262, 354, 387, 483, 502, 609, 636, 680, 742, 772, 784, 794, 822, 869, 875, 897, 898, 911, 954, 995, 1021, 1030, 1082, 1089, 1103, 1111, 1145, 1168, 1184, 1195, 1233, 1246, 1277, 1304, 1306, 1352, 1391, 1414, 1428, 1476, 1494, 1506, 1515, 1555, 1650, 3034, 3042, 3083, 3106, 3114, 3118, 3126, 3248, 3258, 3259, 3269, 3294
Zero-point energy: 510 kJ/mol
Entropy at 298.15 K (vibrations below 60 cm^-1 counted as 60): 417.7 J/(mol K)
Rotational constants (GHz): 3.947, 0.520, 0.490

23
CC[C@H]1[C@H]2[C@H](c3ccco3)[C@@H]12 C10H12O
H 2.79 -2.91 2.00
H 3.73 -1.73 1.08
H 1.09 0.24 -1.56
H -4.58 1.15 -1.99
C -1.62 0.59 -0.68
C 0.57 1.04 0.54
C 2.73 -2.12 1.25
H 0.56 2.11 0.42
C -2.94 0.26 -0.72
O -1.37 1.60 -1.56
C 1.72 0.10 0.68
C 1.79 -1.00 1.71
C -0.50 0.08 0.10
H 2.37 -2.55 0.32
H -2.52 2.70 -2.89
H -0.80 -0.72 0.77
C -3.55 1.12 -1.69
H 2.15 -0.58 2.65
H 0.80 -1.40 1.90
H -3.41 -0.50 -0.13
C 0.86 0.03 -0.54
H 2.68 0.57 0.49
C -2.55 1.91 -2.16